## Heats of reaction, calculated (gas phase, 298.15 K, ±0.03 eV)

| reaction | ΔH (eV) | Gibbs energy of reaction (eV) |
| --- | --- | --- |
| COC(=O)c1ccc(S)nn1 + O (water) -> CO (methanol) + O=C(O)c1ccc(S)nn1 | 0.088 | 0.053 |
| COC(=O)c1ccc(S)nn1 + O[N+](=O)[O-] (nitric acid) -> COC(=O)c1cc([N+](=O)[O-])c(S)nn1 + O (water) | -1.018 | -0.938 |
| COC(=O)c1ccc(S)nn1 + ClCl (chlorine) -> O=C(OCCl)c1ccc(S)nn1 + Cl (hydrogen chloride) | -1.198 | -1.158 |
| COC(=O)c1ccc(S)nn1 + ClCl (chlorine) -> COC(=O)c1nnc(S)cc1Cl + Cl (hydrogen chloride) | -1.026 | -1.007 |
| COC(=O)C1CCC(OC(F)(F)F)CC1 + ClCl (chlorine) -> COC(=O)C1(Cl)CCC(OC(F)(F)F)CC1 + Cl (hydrogen chloride) | -1.262 | -1.211 |
| COC(=O)C1CCC(OC(F)(F)F)CC1 + ClCl (chlorine) -> COC(=O)C1CCC(OC(F)(F)F)CC1Cl + Cl (hydrogen chloride) | -1.310 | -1.276 |
| COC(=O)C1CCC(OC(F)(F)F)CC1 + C (methane) -> CC1CCC(OC(F)(F)F)CC1 + COC=O (methyl formate) | 0.363 | 0.269 |
| COC(=O)C1CCC(OC(F)(F)F)CC1 + O (water) -> CO (methanol) + O=C(O)C1CCC(OC(F)(F)F)CC1 | 0.219 | 0.162 |
| [SiH3]CO[SiH2]c1ccc(Cl)cc1 + ClCl (chlorine) -> [SiH3]C(Cl)O[SiH2]c1ccc(Cl)cc1 + Cl (hydrogen chloride) | -1.389 | -1.341 |
| [SiH3]CO[SiH2]c1ccc(Cl)cc1 + ClCl (chlorine) -> [SiH3]CO[SiH2]c1ccc(Cl)cc1Cl + Cl (hydrogen chloride) | -1.273 | -1.234 |
| [SiH3]CO[SiH2]c1ccc(Cl)cc1 + O[N+](=O)[O-] (nitric acid) -> O=[N+]([O-])c1cc(Cl)ccc1[SiH2]OC[SiH3] + O (water) | -1.320 | -1.200 |
| [SiH3]CO[SiH2]c1ccc(Cl)cc1 + ClCl (chlorine) -> [SiH3]CO[SiH2]c1ccc(Cl)c(Cl)c1 + Cl (hydrogen chloride) | -1.180 | -1.147 |
| C=CCC(O)C[N+](=O)[O-] + [H][H] (hydrogen) -> CCCC(O)C[N+](=O)[O-] | -1.312 | -0.945 |
| C=CCC(O)C[N+](=O)[O-] -> C=CCC=C[N+](=O)[O-] + O (water) | 0.547 | 0.041 |
| C=CCC(O)C[N+](=O)[O-] -> C=CCC(=O)C[N+](=O)[O-] + [H][H] (hydrogen) | 0.870 | 0.449 |
| C=CCC(O)C[N+](=O)[O-] + Br (hydrogen bromide) -> O=[N+]([O-])CC(O)CCCBr | -0.763 | -0.277 |
| C=CC(C)CC(C=C)C(=O)O + O (water) -> C=CC(CC(C)C(C)O)C(=O)O | -0.464 | 0.026 |
| C=CC(C)CC(C=C)C(=O)O + [H][H] (hydrogen) -> C=CC(C)CC(CC)C(=O)O | -1.318 | -0.918 |
| C=CC(C)CC(C=C)C(=O)O + C=CC=C (1,3-butadiene) -> C=CC(CC(C)C1CC=CCC1)C(=O)O | -1.633 | -0.957 |
| C=CC(C)CC(C=C)C(=O)O + BrBr (bromine) -> C=CC(CC(C)C(Br)CBr)C(=O)O | -1.219 | -0.672 |
| CCCC(O)(C#N)C(=O)OC + O (water) -> CCCC(O)(C(N)=O)C(=O)OC | -1.020 | -0.508 |
| CCCC(O)(C#N)C(=O)OC + ClCl (chlorine) -> COC(=O)C(O)(C#N)CCCCl + Cl (hydrogen chloride) | -1.230 | -1.197 |
| CCCC(O)(C#N)C(=O)OC + ClCl (chlorine) -> CCC(Cl)C(O)(C#N)C(=O)OC + Cl (hydrogen chloride) | -1.263 | -1.219 |
| CCCC(O)(C#N)C(=O)OC -> CCC=C(C#N)C(=O)OC + O (water) | 0.206 | -0.292 |
| O=C(O)c1csc(Br)n1 + Cl (hydrogen chloride) -> O=C(O)c1csc(Cl)n1 + Br (hydrogen bromide) | 0.052 | 0.053 |
| O=C(O)c1csc(Br)n1 + O[N+](=O)[O-] (nitric acid) -> O=C(O)c1nc(Br)sc1[N+](=O)[O-] + O (water) | -0.560 | -0.518 |
| O=C(O)c1csc(Br)n1 -> Brc1nccs1 + O=C=O (carbon dioxide) | -0.236 | -0.704 |
| O=C(O)c1csc(Br)n1 + CN (methylamine) -> CNC(=O)c1csc(Br)n1 + O (water) | -0.478 | -0.465 |